# Computed conformers (gas phase, atoms numbered as in the SMILES, hydrogens last, machine-learned potential, ±0.4 kJ/mol)

## C=C[C@]12NCO[C@H]1C[C@H](C#N)[C@@H](OC)CO2

| conformer | shape | relative energy (kJ/mol) |
| --- | --- | --- |
| 1 | C1-C2-C3-N4 -121°; C9-C12-O13-C14 -145° | 0.0 |
| 2 | C1-C2-C3-N4 32°; C9-C12-O13-C14 -143° | 3.8 |
| 3 | C1-C2-C3-N4 -106°; C9-C12-O13-C14 179° | 14.3 |
| 4 | C1-C2-C3-N4 100°; C9-C12-O13-C14 178° | 18.9 |
| 5 | C1-C2-C3-N4 -104°; C9-C12-O13-C14 -83° | 19.0 |

## C=C[C@]12NCO[C@@H]1C[C@H](C#N)[C@H](OC)CO2

| conformer | shape | relative energy (kJ/mol) |
| --- | --- | --- |
| 1 | C1-C2-C3-N4 -91°; C9-C12-O13-C14 152° | 0.0 |
| 2 | C1-C2-C3-N4 -112°; C9-C12-O13-C14 169° | 2.6 |
| 3 | C1-C2-C3-N4 -22°; C9-C12-O13-C14 151° | 3.3 |
| 4 | C1-C2-C3-N4 -91°; C9-C12-O13-C14 152° | 5.3 |
| 5 | C1-C2-C3-N4 89°; C9-C12-O13-C14 150° | 11.1 |

## C[Si](C)(C)NC(=O)NO

| conformer | shape | relative energy (kJ/mol) |
| --- | --- | --- |
| 1 | C1-Si2-N5-C6 -62°; Si2-N5-C6-O7 0°; N5-C6-N8-O9 23°; C6-N8-O9-H21 -125° | 0.0 |
| 2 | C1-Si2-N5-C6 -179°; Si2-N5-C6-O7 -1°; N5-C6-N8-O9 172°; C6-N8-O9-H21 3°; hydrogen bond O9-H···O7 1.90 Å | 7.4 |
| 3 | C1-Si2-N5-C6 -178°; Si2-N5-C6-O7 -3°; N5-C6-N8-O9 23°; C6-N8-O9-H21 67° | 11.6 |
| 4 | C1-Si2-N5-C6 -175°; Si2-N5-C6-O7 155°; N5-C6-N8-O9 -176°; C6-N8-O9-H21 1°; hydrogen bond O9-H···O7 1.90 Å | 13.2 |
| 5 | C1-Si2-N5-C6 -78°; Si2-N5-C6-O7 -179°; N5-C6-N8-O9 29°; C6-N8-O9-H21 -126° | 20.6 |

## C/N=C(\C#N)Cc1ccc(Cl)cc1

| conformer | shape | relative energy (kJ/mol) |
| --- | --- | --- |
| 1 | N2-C3-C6-C7 -112°; C3-C6-C7-C8 81° | 0.0 |
| 2 | N2-C3-C6-C7 -111°; C3-C6-C7-C8 -102° | 0.0 |

## NC(=O)[C@H]1[C@H](F)C[C@@H]1C(=O)OCO

| conformer | shape | relative energy (kJ/mol) |
| --- | --- | --- |
| 1 | H14-N1-C2-O3 -7°; N1-C2-C4-C5 179°; C7-C8-C9-O10 -127°; C8-C9-O11-C12 178°; C9-O11-C12-O13 68°; hydrogen bond O13-H···O10 2.25 Å | 0.0 |
| 2 | H14-N1-C2-O3 -171°; N1-C2-C4-C5 -179°; C7-C8-C9-O10 -128°; C8-C9-O11-C12 -180°; C9-O11-C12-O13 -67°; hydrogen bond N1-H···O10 2.30 Å; hydrogen bond O13-H···O10 2.23 Å | 0.3 |
| 3 | H14-N1-C2-O3 -7°; N1-C2-C4-C5 137°; C7-C8-C9-O10 0°; C8-C9-O11-C12 177°; C9-O11-C12-O13 -67°; hydrogen bond O13-H···O10 2.23 Å | 4.3 |
| 4 | H14-N1-C2-O3 -6°; N1-C2-C4-C5 -179°; C7-C8-C9-O10 -131°; C8-C9-O11-C12 178°; C9-O11-C12-O13 176°; hydrogen bond N1-H···O10 2.26 Å | 13.8 |

## NC(=O)[C@H]1[C@@H](F)C[C@H]1C(=O)OCO

| conformer | shape | relative energy (kJ/mol) |
| --- | --- | --- |
| 1 | H14-N1-C2-O3 1°; N1-C2-C4-C5 16°; C7-C8-C9-O10 18°; C8-C9-O11-C12 -157°; C9-O11-C12-O13 100°; hydrogen bond O13-H···O3 1.95 Å | 0.0 |
| 2 | H14-N1-C2-O3 166°; N1-C2-C4-C5 97°; C7-C8-C9-O10 -25°; C8-C9-O11-C12 -175°; C9-O11-C12-O13 -70°; hydrogen bond O13-H···O10 2.19 Å | 0.4 |
| 3 | H14-N1-C2-O3 174°; N1-C2-C4-C5 100°; C7-C8-C9-O10 -23°; C8-C9-O11-C12 -162°; C9-O11-C12-O13 95°; hydrogen bond O13-H···O3 2.13 Å | 4.1 |
| 4 | H14-N1-C2-O3 -1°; N1-C2-C4-C5 19°; C7-C8-C9-O10 -151°; C8-C9-O11-C12 169°; C9-O11-C12-O13 71°; hydrogen bond O13-H···O10 2.18 Å | 5.3 |
| 5 | H14-N1-C2-O3 7°; N1-C2-C4-C5 100°; C7-C8-C9-O10 158°; C8-C9-O11-C12 158°; C9-O11-C12-O13 -94°; hydrogen bond O13-H···O3 2.09 Å | 6.4 |